Enthalpies of isomers, computed (isolated molecules, 298.15 K)

**C5H10O3 (±0.4 kcal/mol)**

isomer: relative enthalpy (kcal/mol)
OCCC1OCCO1: 31.3
CC(=O)[C@H](O)CCO: 16.1
COC(=O)[C@H](C)CO: 9.4
CC[C@H](CO)C(=O)O: 0.0

**C11H22O (±0.2 kcal/mol)**

CC(C)(C)/C=C(/O)CC(C)(C)C: 2.6
CC(C)(C)/C=C(\O)CC(C)(C)C: 0.0

**C6H8OS (±0.18 kcal/mol)**

C#CCC/C(O)=C\S: 4.1
C#CCC/C(O)=C/S: 0.0

**C12H13NO (±0.6 kcal/mol)**

CC#CC[C@H](CC=O)c1ccncc1: 21.3
C#C[C@H](CC)NC(=O)c1ccccc1: 5.2
COCc1cccc(/C=C/CC#N)c1: 5.2
C=C/C=C/[C@H](C=O)c1ccc(N)cc1: 4.4
CC/C=C/OCc1ccc(C#N)cc1: 2.6
CN(C)c1cocc1-c1ccccc1: 1.9
COc1cc2cccc(C3CC3)c2[nH]1: 0.6
O=C1N[C@H](c2ccccc2)[C@H]1C1CC1: 0.0

**C8H14F3PS (±0.2 kcal/mol)**

CS[C@H]1CC[C@@]1(P(C)C)C(F)(F)F: 2.7
CS[C@H]1CC[C@]1(P(C)C)C(F)(F)F: 0.0

**C6H7F3O3 (±0.2 kcal/mol)**

C=CO[C@H](/C=C/O)OC(F)(F)F: 1.6
C=CO[C@H](/C=C\O)OC(F)(F)F: 0.0